## Enthalpies of isomers (computed, isolated molecules, 298.15 K)

### C12H18 (±0.9 kJ/mol)

isomer: ΔH relative to the lowest isomer listed (kJ/mol)
C#C[C@@H]1CC[C@@H](C2CCC2)CC1: 0.0
C#C[C@@H]1CC[C@H](C2CCC2)CC1: 1.0

### C6H9NO3 (±1.9 kJ/mol)

CC(=O)CCC(=O)C(N)=O: 0.0
CC(=O)NCC(=O)C(C)=O: 34.6
C=C/C(CCC(=O)O)=N/O: 186.4
C=C(C)C/C(=N\O)C(=O)O: 198.6
C=C/C(COC(C)=O)=N\O: 231.9
CC(=O)C/C(=N\O)[C@H]1CO1: 319.6
CC(=O)/C(C[C@H]1CO1)=N/O: 320.6
O/N=C(\C[C@H]1CO1)[C@H]1CO1: 440.2

### C9H15NO (±2 kJ/mol)

C=C[C@H]1CCCC[C@@H]1C(N)=O: 0.0
C=C[C@H]1CCC[C@@H]1NC(C)=O: 32.5
NC(=O)[C@H]1CCC[C@@H]1C1CC1: 45.1
CO[C@H]1CC[C@H](C#N)C[C@H]1C: 59.6
CC(=O)C[C@H]1C[N@]1C1CCC1: 221.7
CC(=O)C[N@]1C[C@H]1C1CCC1: 233.4